Conformers (calculated, isolated molecules, atoms numbered as in the SMILES, hydrogens last, machine-learned potential, ±0.1 kcal/mol)

C=C(C)Cc1cccc(N)c1

| conformer | shape | ΔE (kcal/mol) |
| --- | --- | --- |
| 1 | C1-C2-C4-C5 -118°; C2-C4-C5-C6 -118°; C8-C9-N10-H22 -28° | 0.00 |
| 2 | C1-C2-C4-C5 118°; C2-C4-C5-C6 -60°; C8-C9-N10-H22 157° | 0.18 |
| 3 | C1-C2-C4-C5 -116°; C2-C4-C5-C6 55°; C8-C9-N10-H22 -27° | 0.19 |
| 4 | C1-C2-C4-C5 3°; C2-C4-C5-C6 90°; C8-C9-N10-H22 28° | 0.44 |

Brc1ccc2ccc(Cc3ccccc3)cc2n1

| conformer | shape | ΔE (kcal/mol) |
| --- | --- | --- |
| 1 | C7-C8-C9-C10 59°; C8-C9-C10-C11 62° | 0.00 |
| 2 | C7-C8-C9-C10 -172°; C8-C9-C10-C11 83° | 0.41 |
| 3 | C7-C8-C9-C10 135°; C8-C9-C10-C11 -57° | 0.93 |
| 4 | C7-C8-C9-C10 -101°; C8-C9-C10-C11 -102° | 0.94 |
| 5 | C7-C8-C9-C10 0°; C8-C9-C10-C11 89° | 0.98 |

CC(=O)c1cnnc(C(=O)O)c1

| conformer | shape | ΔE (kcal/mol) |
| --- | --- | --- |
| 1 | C1-C2-C4-C5 -180°; N7-C8-C9-O10 -180°; C8-C9-O11-H17 0°; hydrogen bond O11-H···N7 2.00 Å | 0.00 |
| 2 | C1-C2-C4-C5 0°; N7-C8-C9-O10 -180°; C8-C9-O11-H17 0°; hydrogen bond O11-H···N7 2.00 Å | 0.78 |
| 3 | C1-C2-C4-C5 180°; N7-C8-C9-O10 -179°; C8-C9-O11-H17 -180° | 3.62 |
| 4 | C1-C2-C4-C5 0°; N7-C8-C9-O10 -180°; C8-C9-O11-H17 -180° | 4.05 |

CC[C@H]1S[C@H]2CCC[C@]2(F)c2cnnnc21

| conformer | shape | ΔE (kcal/mol) |
| --- | --- | --- |
| 1 | C1-C2-C3-S4 -71° | 0.00 |
| 2 | C1-C2-C3-S4 61° | 0.35 |

CC[C@H]1S[C@H]2CCC[C@@]2(F)c2cnnnc21

| conformer | shape | ΔE (kcal/mol) |
| --- | --- | --- |
| 1 | C1-C2-C3-S4 -64° | 0.00 |
| 2 | C1-C2-C3-S4 61° | 0.19 |
| 3 | C1-C2-C3-S4 151° | 1.32 |
| 4 | C1-C2-C3-S4 150° | 1.39 |

CC[C@H]1S[C@@H]2CCC[C@@]2(F)c2cnnnc21

| conformer | shape | ΔE (kcal/mol) |
| --- | --- | --- |
| 1 | C1-C2-C3-S4 64° | 0.00 |
| 2 | C1-C2-C3-S4 -65° | 0.76 |
| 3 | C1-C2-C3-S4 61° | 1.28 |
| 4 | C1-C2-C3-S4 159° | 1.35 |
| 5 | C1-C2-C3-S4 169° | 1.47 |